Torsional profiles, calculated (gas phase, the rest relaxed at each angle, atoms numbered as in the SMILES, hydrogens last, ±0.4 kJ/mol)

C[C@@H](C#N)[N+](=O)[O-]

C1-C2-N5-O6 angle (degrees): energy (kJ/mol)
- 0: 2
- 30: 2
- 60: 1
- 90: 0
- 120: 1
- 150: 2
- 180: 2
- 210: 2
- 240: 1
- 270: 0
- 300: 1
- 330: 2

[SiH3]/C=C/CCl

C2-C3-C4-Cl5 angle (degrees): energy (kJ/mol)
- 0: 1
- 30: 5
- 60: 10
- 90: 4
- 120: 0
- 150: 4
- 180: 9
- 210: 4
- 240: 0
- 270: 4
- 300: 10
- 330: 5